Bond dissociation enthalpies of CC(=O)OCNCC(N)=O (calculated, isolated molecules, 298.15 K, ±2 kJ/mol)

| bond | radicals formed | bond dissociation enthalpy (kJ/mol) |
| --- | --- | --- |
| N-H | CC(=O)OCNCC([NH])=O + hydrogen atom, [H] | 471.4 |
| C-O | acetyl radical, C[C]=O + NC(=O)CNC[O] | 421.7 |
| C-N | CC(=O)OCNC[C]=O + amino radical, [NH2] | 413.9 |
| C-H | [CH2]C(=O)OCNCC(N)=O + hydrogen atom, [H] | 412.1 |
| N-H | CC(=O)OC[N]CC(N)=O + hydrogen atom, [H] | 408.1 |
| C-H | CC(=O)O[CH]NCC(N)=O + hydrogen atom, [H] | 405.0 |
| C-C | methyl radical, [CH3] + NC(=O)CNCO[C]=O | 394.3 |
| C-O | CC([O])=O + [CH2]NCC(N)=O | 366.0 |
| C-N | [CH2]OC(C)=O + [NH]CC(N)=O | 365.1 |
| C-H | CC(=O)OCN[CH]C(N)=O + hydrogen atom, [H] | 356.9 |
| C-N | CC(=O)OC[NH] + [CH2]C(N)=O | 355.0 |
| C-C | [CH2]NCOC(C)=O + N[C]=O | 341.4 |